Calculated geometry (isolated molecules, Å, at the energy minimum)

CCO[C@@H]1CCOC[C@@H]2CCCC[C@@H]2C1, C13H24O2

Rotational constants (GHz): 0.893, 0.379, 0.298

39
C13H24O2
O 2.56 -0.29 0.20
H -1.27 0.92 0.02
H -0.35 -0.94 -1.53
H -0.65 3.25 2.85
H 0.53 1.11 2.46
H 2.39 1.48 1.11
C -0.40 1.32 1.92
O -0.87 -2.75 -0.73
C 0.44 3.51 1.01
C -3.01 -3.75 -0.94
H 1.38 -2.68 -1.83
H 2.88 1.60 -0.58
H -2.63 -1.73 -0.31
C 2.44 -1.02 -1.01
H 0.23 4.57 0.91
C 0.53 2.87 -0.38
C 1.36 -2.09 -0.91
H 1.32 3.35 -0.96
H 2.24 -0.34 -1.85
C -0.23 -0.83 0.64
H -2.96 -4.17 0.07
C 0.77 1.36 -0.33
C -0.05 -1.59 -0.69
H 0.67 0.99 -1.35
C 2.21 1.08 0.11
C -0.63 2.83 1.85
H -2.30 -2.02 -2.02
H -4.05 -3.58 -1.19
H 1.41 3.43 1.52
H -1.61 3.02 1.40
H 3.40 -1.50 -1.20
H -1.16 -1.18 1.09
H -0.41 3.06 -0.91
H -2.60 -4.49 -1.63
C -0.32 0.69 0.53
H 0.57 -1.11 1.32
H 1.61 -2.76 -0.09
H -1.20 0.84 2.48
C -2.23 -2.47 -1.02

CCO[C@@H]1CCOC[C@H]2CCCC[C@H]2C1, C13H24O2

Rotational constants (GHz): 0.870, 0.417, 0.308

39
C13H24O2
H -0.79 2.05 -2.36
C -0.37 0.09 -1.59
C -2.07 1.81 -0.70
H -1.72 2.05 2.40
H -1.39 -0.91 0.00
C -1.14 -0.56 2.73
H 1.98 -1.72 0.64
H 0.28 -0.07 -4.09
H -0.86 -2.41 3.80
H 2.57 -1.05 -3.92
H 2.09 -0.79 2.14
C 2.43 0.03 -3.96
H 0.05 -1.72 -0.61
H -1.68 -0.06 3.54
C 1.06 0.41 -3.47
H -1.90 -0.99 2.07
C 0.58 -2.31 2.19
H 2.58 0.36 -4.99
H -2.88 1.37 -1.28
H 0.42 -1.24 4.04
C 1.39 -1.26 1.44
C -1.20 1.65 1.53
C -0.33 0.48 1.96
H -0.09 -2.83 1.49
C -0.36 -0.75 -0.32
H 0.40 0.91 2.66
H 0.92 1.49 -3.55
H -1.08 -0.36 -2.29
H -2.24 2.89 -0.65
C -0.25 -1.67 3.29
O -2.20 1.25 0.60
H 1.25 -3.07 2.60
C 0.49 -0.17 0.83
H 3.20 0.49 -3.34
H -0.59 2.45 1.11
C -0.74 1.56 -1.38
H 0.07 2.04 -0.84
O 0.94 -0.02 -2.13
H 1.16 0.59 0.40

CCc1cc([SiH3])on1, C5H9NOSi

Rotational constants (GHz): 4.640, 0.877, 0.780

17
C5H9NOSi
H -3.86 -1.38 -0.42
H -2.86 -0.61 -2.48
C -1.59 0.16 -0.24
H 2.40 -1.24 -0.31
H 2.33 1.27 -0.17
Si -3.20 -0.24 -1.10
C 2.60 -0.71 0.63
O -1.64 0.65 1.02
H 0.09 -0.27 -1.58
C 1.93 0.66 0.64
H 3.68 -0.61 0.73
N -0.34 0.89 1.47
C 0.45 0.55 0.49
H 2.23 -1.33 1.45
H -4.08 0.93 -1.07
H 2.14 1.18 1.58
C -0.29 0.08 -0.63

C=C[C@@H](CCO)N/C=C/c1ccc(N)cc1, C13H18N2O

Rotational constants (GHz): 1.186, 0.192, 0.180

34
C13H18N2O
C 0.74 -0.61 0.49
C 1.69 -0.30 -3.79
H 2.42 0.61 -6.10
H -0.17 0.46 5.62
C -1.94 -1.40 1.77
H -3.18 0.06 0.89
H -1.14 0.55 2.06
H -0.67 2.15 -1.99
H -1.92 -0.42 4.22
C -0.89 -0.56 3.88
C 0.36 1.69 -3.81
H 0.79 -1.65 2.21
H -3.73 -1.70 0.70
N 1.54 1.02 -5.82
H -0.58 -1.55 4.19
C 0.07 0.15 -0.39
O 1.37 0.27 4.35
C -0.01 1.46 -2.49
C -3.00 -0.99 1.08
H -0.04 2.56 -4.33
C -0.01 0.49 4.54
C 1.22 0.82 -4.47
H -0.82 0.68 -0.07
H 1.68 -1.42 -1.98
H 2.33 -1.00 -4.30
H -0.30 1.48 4.19
H 1.65 -1.12 0.19
H -1.77 -2.46 1.94
H 1.49 0.17 3.39
N 0.45 -0.77 1.85
C 1.32 -0.53 -2.47
C -0.90 -0.48 2.35
H 1.47 1.98 -6.12
C 0.47 0.35 -1.78